Reaction thermochemistry, calculated (isolated molecules, 298.15 K, ±0.02 eV)

reaction,reaction enthalpy (eV)
CCC1(Cl)CC(N)CO1 + hydrogen chloride (Cl) -> CCC1CC(N)CO1 + chlorine (ClCl),1.557
CC(Cl)C1CC(N)CO1 + hydrogen chloride (Cl) -> CCC1CC(N)CO1 + chlorine (ClCl),1.375
FC(F)N1CC1Cl + hydrogen chloride (Cl) -> FC(F)N1CC1 + chlorine (ClCl),1.218
FC(F)(Cl)N1CC1 + hydrogen chloride (Cl) -> FC(F)N1CC1 + chlorine (ClCl),1.270
acetamide (CC(N)=O) + methyl isocyanide ([C-]#[N+]C) -> [C-]#[N+]CC(N)=O + methane (C),-0.088
[C-]#[N+]C(Cl)C(N)=O + hydrogen chloride (Cl) -> [C-]#[N+]CC(N)=O + chlorine (ClCl),0.924